# Computed electron affinities of radicals (gas phase, 298.15 K, machine-learned potential, ±2 kJ/mol)

radical                             anion                                electron affinity (kJ/mol)
N#CCC([NH])CF                       N#CCC([NH-])CF                       167.8
CS[C](Nc1cccs1)C(=O)O               CS[C-](Nc1cccs1)C(=O)O               178.9
N#C[CH]C(N)CF                       N#C[CH-]C(N)CF                       183.3
[CH2]C(=O)C=NC                      [CH2-]C(=O)C=NC                      189.4
C=CC(OC(=O)[CH]P(C)C)C(C)(C)C       C=CC(OC(=O)[CH-]P(C)C)C(C)(C)C       196.4
[CH2]C(=O)c1ccc2ccc(SC)cc2n1        [CH2-]C(=O)c1ccc2ccc(SC)cc2n1        207.6
CSC([N]c1cccs1)C(=O)O               CSC([N-]c1cccs1)C(=O)O               247.6
O=C(OC[N+](=O)[O-])[C](O)C(F)(F)F   O=C(OC[N+](=O)[O-])[C-](O)C(F)(F)F   257.0
FC(F)C1=C[N]C=N1                    FC(F)c1c[n-]cn1                      305.3
O=C([S])C=CCO                       O=C([S-])C=CCO                       313.8
C[Si](C)(C)ON=C[N]S(=O)(=O)c1cocn1  C[Si](C)(C)ON=C[N-]S(=O)(=O)c1cocn1  326.0
O=[N+]([O-])C1=Cc2cccc(Cl)c2[N]1    O=[N+]([O-])c1cc2cccc(Cl)c2[n-]1     341.7
[O]C(C(=O)OC[N+](=O)[O-])C(F)(F)F   O=C(OC[N+](=O)[O-])C([O-])C(F)(F)F   360.8